# Tautomeric equilibria (computed, gas phase, 298.15 K, ±0.4 kcal/mol)

| tautomer A | tautomer B | ΔH (A to B) (kcal/mol) | ΔG (A to B) (kcal/mol) | B at equilibrium (%) |
| --- | --- | --- | --- | --- |
| CC(O)=CC(C)=CO | CC(=O)CC(C)C=O | -13.1 | -13.8 | >99 |
| C=C(O)CC(C)C=O | CC(=O)CC(C)C=O | -11.5 | -12.6 | >99 |
| CC(O)=CC(C)C=O | CC(=O)CC(C)C=O | -8.9 | -9.8 | >99 |
| CC(=O)CC(C)=CO | CC(=O)CC(C)C=O | -6.0 | -6.7 | >99 |
| C=C(O)OCCS | CC(=O)OCCS | -25.9 | -26.5 | >99 |
| C=CC(=CO)c1ccc(F)cc1 | C=CC(C=O)c1ccc(F)cc1 | 0.6 | -0.1 | 53 |
| C=CC1=CC2=CC=CC([N+](=O)[O-])C2=N1 | C=Cc1cc2cccc([N+](=O)[O-])c2[nH]1 | -41.7 | -41.0 | >99 |
| C=C(O)c1cscc1Cl | CC(=O)c1cscc1Cl | -11.3 | -11.5 | >99 |
| N=CCC(C=O)c1ccccc1 | NC=CC(C=O)c1ccccc1 | -1.0 | -0.1 | 54 |
| N=CCC(=CO)c1ccccc1 | NC=CC(C=O)c1ccccc1 | -3.1 | -3.4 | >99 |
| NC=CC(=CO)c1ccccc1 | NC=CC(C=O)c1ccccc1 | -1.0 | -1.4 | 91 |